Bond dissociation enthalpy by substituent (computed, gas phase, 298.15 K, machine-learned potential, ±0.02 eV)

| substituent | molecule | product | bond dissociation enthalpy (eV) |
| --- | --- | --- | --- |
| dimethylamino | CN(C)c1ccc2ccc(C=O)nc2c1 | CN(C)c1ccc2[c]cc(C=O)nc2c1 + [H] | 4.870 |
| isopropyl | CC(C)c1ccc2ccc(C=O)nc2c1 | CC(C)c1ccc2[c]cc(C=O)nc2c1 + [H] | 4.879 |
| ethyl | CCc1ccc2ccc(C=O)nc2c1 | CCc1ccc2[c]cc(C=O)nc2c1 + [H] | 4.879 |
| methylthio | CSc1ccc2ccc(C=O)nc2c1 | CSc1ccc2[c]cc(C=O)nc2c1 + [H] | 4.882 |
| H | O=Cc1ccc2ccccc2n1 | O=Cc1c[c]c2ccccc2n1 + [H] | 4.882 |
| vinyl | C=Cc1ccc2ccc(C=O)nc2c1 | C=Cc1ccc2[c]cc(C=O)nc2c1 + [H] | 4.883 |
| acetoxy | CC(=O)Oc1ccc2ccc(C=O)nc2c1 | CC(=O)Oc1ccc2[c]cc(C=O)nc2c1 + [H] | 4.887 |
| fluoro | O=Cc1ccc2ccc(F)cc2n1 | O=Cc1c[c]c2ccc(F)cc2n1 + [H] | 4.887 |